**Computed isomers of C15H22BN3O2 (gas phase, 298.15 K, from a machine-learned potential, ±4 kJ/mol)**

{"isomer": "C=Cc1ccc(C[C@@H]2C[C@@H]3CN[C@@H](B(O)O)N[C@H]3C2)cn1", "enthalpy_above_the_lowest_of_these_kj_per_mol": 2.3}
{"isomer": "C=COB(O)[C@@H]1CCC[C@@H]2Cc3ccncc3N[C@]21NC", "enthalpy_above_the_lowest_of_these_kj_per_mol": 0.0}